Geometry (calculated, gas phase, Å, at the energy minimum)

19
C8H7BrFNO
C 1.4336 -0.1817 -1.1223
H 3.5022 -0.6882 -1.3473
H 3.9592 -0.6540 1.0839
F -4.0164 1.1786 0.4897
H -3.3153 0.8495 -1.3697
C -0.9388 0.3969 -0.8003
Br -4.2807 -1.2905 -0.5199
N -2.0026 0.2253 0.0642
C 1.9455 -0.1412 1.6132
C -3.3185 0.4046 -0.3831
O -1.0953 0.7651 -1.9457
H 1.2130 -0.1775 -2.1797
H -0.1105 0.3956 1.8497
C 2.9650 -0.4421 0.7173
C 2.7084 -0.4603 -0.6508
C 0.4048 0.1034 -0.2256
H -1.8658 -0.3047 0.9078
H 2.1469 -0.1079 2.6742
C 0.6652 0.1292 1.1444
SMILES: O=C(N[C@H](F)Br)c1ccccc1

14
C5H7BrS
H 1.0995 1.3409 2.0505
H 0.8696 -1.8388 -3.7300
C -0.4220 -0.3652 -0.5730
Br -1.8827 0.8932 -0.9733
H 1.1394 1.0917 -0.4259
S -0.5780 -0.1852 2.6657
C 0.6824 0.3298 0.2078
H 1.4396 -0.4306 0.4116
C 0.4951 -1.4160 -2.8309
H -0.8969 -1.1259 0.0410
C 0.0580 -0.9400 -1.8141
H -0.4375 1.8008 1.3369
C 0.2308 0.9627 1.5150
H -1.7973 -0.1174 2.1189
SMILES: C#C[C@H](Br)CCS

44
C15H21F5N2Si
C 1.3533 1.3984 -1.6892
C -0.9910 -2.4518 0.2623
C 1.5385 2.9657 0.9006
F 4.0302 0.6368 0.2539
H -3.0099 3.9183 0.8240
H 1.7165 -3.0841 -0.9703
Si 0.9673 1.3621 0.1392
H 1.3000 -0.9347 1.0992
C -0.8765 1.1424 0.4805
H 0.0423 -1.2205 -1.0775
H 2.6230 3.0457 0.8090
F -1.4672 3.5814 2.0312
H 0.7821 2.1932 -2.1734
C 1.0752 -3.7865 -0.4673
H -2.4591 -0.3217 0.4590
C -0.4438 -4.9331 0.6408
H -0.9537 1.0485 1.5685
C 1.9055 -0.0309 1.0353
H -2.9159 -0.1065 -1.9338
H -1.8299 -2.5258 0.9472
F 3.8952 -1.2986 1.1838
H -1.0328 3.1426 -0.4432
C -1.6835 2.3886 0.0079
C -2.1577 0.5283 -1.4777
H -1.3450 0.6515 -2.1977
F 3.0639 -0.9947 -0.7761
C -2.6965 1.8851 -1.0407
H 1.2801 3.0154 1.9587
C -0.1626 -3.6422 0.1362
H -3.6720 1.7483 -0.5707
H 1.1267 0.4631 -2.1988
N 0.5229 -5.8018 0.3711
H 1.0978 3.8359 0.4139
C -2.3781 3.0898 1.1451
N 1.4308 -5.0772 -0.3034
H -2.8191 2.5873 -1.8636
C 3.2164 -0.4181 0.4344
H -1.3145 -5.2565 1.1862
C -0.7836 -1.2922 -0.3734
H 2.1061 0.2995 2.0562
H 2.2781 -5.5193 -0.6067
C -1.6077 -0.0639 -0.1788
F -3.1636 2.2202 1.8411
H 2.4118 1.6125 -1.8430
SMILES: C[Si](C)(CC(F)(F)F)[C@H]1[C@H](C(F)F)CC[C@H]1/C=C/c1cn[nH]c1

44
C15H21F5N2Si
C 2.1396 1.6933 -1.6494
C 2.2337 -1.4149 0.2764
F 1.6169 2.9394 -1.4472
H 1.5260 1.1995 -2.4044
F -0.3620 2.5766 3.0178
F 3.3776 1.8818 -2.1816
H 2.3958 -2.4374 -0.0637
F -0.0039 4.6549 2.5918
H 0.1574 -1.3718 0.9564
H -1.6106 3.6495 0.9092
F 1.4279 3.1737 1.9742
H 4.0475 -0.3095 -0.2841
C -1.0181 -3.6063 0.8471
H -2.0592 -4.8059 2.2462
C -1.4710 -3.0913 -0.3552
H -2.3039 2.1921 -1.6817
C -1.3199 1.7183 -1.6945
Si -0.7261 1.5121 0.0646
H -0.0937 3.9197 0.0575
C 2.9980 -0.3873 -0.5569
H 2.9663 -0.6701 -1.6109
H 0.5615 -0.8718 -2.0460
N -2.0463 -4.2993 1.3811
C -0.5964 3.2688 0.7718
C -0.7902 -2.2805 -1.3600
H 2.5361 -1.3490 1.3238
N -3.1518 -4.2846 0.6187
H -1.1389 -2.4279 -2.3761
H -2.1932 -0.4106 0.5936
C 0.7691 -0.9661 0.1521
H -3.5196 -3.3871 -1.2235
H -0.0587 -3.5619 1.3308
C 0.8950 0.5716 0.3194
C 0.1102 3.4204 2.0801
C 2.2474 0.9491 -0.3476
H -2.9638 1.1134 1.0342
H -0.6588 2.3465 -2.2896
C -2.0156 0.5729 1.0324
H 2.8068 1.6095 0.3157
C 0.1768 -1.3721 -1.1628
C -2.8047 -3.5610 -0.4367
H 1.0578 0.7175 1.3941
H -1.7114 0.4332 2.0701
H -1.4296 0.7526 -2.1873
SMILES: C[Si](C)(CC(F)(F)F)[C@H]1[C@@H](/C=C\c2cn[nH]c2)CC[C@H]1C(F)F

18
C6H10FN
C -1.8791 1.5778 -0.7280
H -2.4182 1.9697 0.1268
C 0.9988 -0.0906 0.9083
N 0.0523 0.8256 0.5083
H -2.7354 2.9376 -2.0911
H -0.5047 0.0825 -1.3944
C 0.9783 -1.4142 0.6875
C 2.0242 -2.2936 1.2574
H -1.5154 -0.4004 -0.0332
H 0.3973 1.7633 0.3923
C -0.9544 0.4352 -0.4589
H 1.6044 -3.1585 1.7699
H 1.8025 0.3385 1.4951
H 2.6650 -1.7451 1.9474
C -2.0512 2.1170 -1.9329
H -1.5160 1.7399 -2.7944
F 2.8488 -2.8097 0.2484
H 0.2029 -1.8750 0.0915
SMILES: C=CCN/C=C/CF

18
C6H10FN
H -0.5447 2.7035 1.0486
C -0.8027 0.8902 0.0400
C 1.1675 2.3349 -0.3207
F 2.1158 1.3164 -0.0816
H -0.8649 -3.2621 0.3578
C 0.4960 -1.8996 1.1794
H 0.8426 -2.5872 1.9367
H 0.9388 -0.9130 1.1606
H 0.5916 -0.0660 -1.0524
C -0.1306 2.0175 0.3275
H -0.8436 -1.8861 -1.7489
H -1.7542 0.6847 0.5145
H -2.0621 -1.2707 -0.6657
H 1.0784 2.3952 -1.4069
N -0.3991 -0.0661 -0.8653
C -0.4425 -2.2641 0.3083
C -0.9827 -1.3869 -0.7880
H 1.5963 3.2594 0.0562
SMILES: C=CCN/C=C\CF